Enthalpies of isomers of C19H30S, computed (isolated molecules, 298.15 K, ±0.3 kcal/mol)

isomer: ΔH relative to the lowest isomer listed (kcal/mol)
CC(C)C1(C#C[C@H]2CSCC[C@@H]3CCCC[C@H]32)CCC1: 0.0
CC(C)C1(C#C[C@H]2CSCC[C@H]3CCCC[C@H]32)CCC1: 1.5
CC(C)C1(C#C[C@H]2CSCC[C@@H]3CCCC[C@@H]32)CCC1: 1.8
CC(C)C1(C#C[C@H]2CSCC[C@H]3CCCC[C@@H]32)CCC1: 3.3